Computed positions (Å), relaxed molecules. Atoms in the order of the SMILES, hydrogens last

atom x y z
C1 -0.536 -2.831 2.176
C2 -0.029 -2.567 0.794
O3 0.872 -3.137 0.247
O4 -0.749 -1.564 0.210
C5 -0.466 -1.299 -1.144
Br6 -1.529 -2.535 -2.250
C7 -0.795 0.135 -1.442
Si8 0.207 1.367 -0.406
C9 0.182 3.000 -1.311
C10 1.961 0.742 -0.252
C11 -0.561 1.579 1.281
H12 0.183 -3.440 2.712
H13 -1.482 -3.367 2.100
H14 -0.723 -1.898 2.702
H15 0.558 -1.574 -1.371
H16 -0.592 0.317 -2.499
H17 -1.863 0.305 -1.289
H18 0.637 2.914 -2.299
H19 -0.839 3.360 -1.443
H20 0.733 3.760 -0.756
H21 2.420 0.608 -1.232
H22 2.009 -0.215 0.272
H23 2.572 1.454 0.305
H24 -0.004 2.311 1.868
H25 -1.590 1.932 1.198
H26 -0.574 0.639 1.831

Bonds of each atom but hydrogen, with their lengths:
C1: C2 1.496, H12 1.084, H13 1.090, H14 1.087
C2: C1 1.496, O3 1.198, O4 1.366
O3: C2 1.198
O4: C2 1.366, C5 1.408
C5: O4 1.408, Br6 1.970, C7 1.501, H15 1.084
Br6: C5 1.970
C7: C5 1.501, Si8 1.896, H16 1.092, H17 1.092
Si8: C7 1.896, C9 1.867, C10 1.868, C11 1.866
C9: Si8 1.867, H18 1.091, H19 1.091, H20 1.091
C10: Si8 1.868, H21 1.090, H22 1.092, H23 1.091
C11: Si8 1.866, H24 1.091, H25 1.091, H26 1.089

Double bond: C2=O3

SMILES: CC(=O)O[C@@H](Br)C[Si](C)(C)C

atom x y z
C1 -1.915 1.229 0.743
O2 -1.470 -0.125 0.792
C3 -1.115 -0.781 -0.340
C4 -1.212 -0.127 -1.693
C5 0.177 0.264 -2.225
C6 0.838 1.303 -1.363
C7 1.590 0.928 -0.250
C8 2.120 1.889 0.605
C9 1.911 3.241 0.353
C10 1.176 3.626 -0.764
C11 0.645 2.662 -1.614
N12 -0.666 -1.965 -0.259
C13 -0.556 -2.516 1.051
O14 0.012 -3.826 0.869
C15 0.150 -4.535 1.988
F16 -1.018 -4.767 2.607
F17 0.693 -5.701 1.686
F18 0.937 -3.932 2.894
H19 -1.163 1.876 0.295
H20 -2.071 1.515 1.777
H21 -2.856 1.312 0.201
H22 -1.859 0.747 -1.671
H23 -1.656 -0.859 -2.365
H24 0.787 -0.638 -2.268
H25 0.063 0.641 -3.242
H26 1.756 -0.123 -0.052
H27 2.699 1.582 1.465
H28 2.324 3.987 1.014
H29 1.020 4.675 -0.975
H30 0.072 2.965 -2.482
H31 0.108 -1.931 1.689
H32 -1.527 -2.616 1.536

Bonds of each atom but hydrogen, with their lengths:
C1: O2 1.426, H19 1.088, H20 1.084, H21 1.089
O2: C1 1.426, C3 1.356
C3: O2 1.356, C4 1.506, N12 1.269
C4: C3 1.506, C5 1.538, H22 1.088, H23 1.088
C5: C4 1.538, C6 1.503, H24 1.090, H25 1.091
C6: C5 1.503, C7 1.395, C11 1.395
C7: C6 1.395, C8 1.391, H26 1.082
C8: C7 1.391, C9 1.391, H27 1.081
C9: C8 1.391, C10 1.391, H28 1.079
C10: C9 1.391, C11 1.391, H29 1.081
C11: C6 1.395, C10 1.391, H30 1.083
N12: C3 1.269, C13 1.425
C13: N12 1.425, O14 1.439, H31 1.091, H32 1.090
O14: C13 1.439, C15 1.332
C15: O14 1.332, F16 1.342, F17 1.321, F18 1.343
F16: C15 1.342
F17: C15 1.321
F18: C15 1.343

Double bond: C3=N12
Aromatic bonds: C6:C7, C6:C11, C7:C8, C8:C9, C9:C10, C10:C11

SMILES: CO/C(CCc1ccccc1)=N\COC(F)(F)F

atom x y z
C1 2.735 -2.067 -0.372
C2 1.272 -1.798 -0.213
O3 0.405 -2.608 -0.068
O4 1.050 -0.447 -0.249
C5 -0.210 0.029 -0.111
C6 -1.444 -0.491 0.119
C7 -2.317 0.646 0.163
C8 -1.544 1.732 -0.064
O9 -1.829 3.020 -0.195
O10 -1.443 3.698 1.087
O11 -0.231 1.369 -0.236
H12 3.104 -1.584 -1.273
H13 3.272 -1.647 0.475
H14 2.894 -3.137 -0.420
H15 -1.687 -1.526 0.244
H16 -3.378 0.656 0.337
H17 -0.650 4.155 0.779

Bonds of each atom but hydrogen, with their lengths:
C1: C2 1.496, H12 1.087, H13 1.087, H14 1.083
C2: C1 1.496, O3 1.195, O4 1.370
O3: C2 1.195
O4: C2 1.370, C5 1.354
C5: O4 1.354, C6 1.359, O11 1.346
C6: C5 1.359, C7 1.434, H15 1.070
C7: C6 1.434, C8 1.352, H16 1.075
C8: C7 1.352, O9 1.326, O11 1.373
O9: C8 1.326, O10 1.501
O10: O9 1.501, H17 0.966
O11: C5 1.346, C8 1.373

Double bond: C2=O3
Aromatic bonds: C5:C6, C5:O11, C6:C7, C7:C8, C8:O11

SMILES: CC(=O)Oc1ccc(OO)o1

atom x y z
N1 -1.473 1.253 0.859
C2 -0.189 0.697 0.500
C3 0.711 1.286 -0.616
C4 1.078 -0.164 -1.004
C5 -0.209 -0.622 -0.287
C6 -0.289 -1.934 0.452
Cl7 1.057 -2.149 1.616
H8 -1.971 1.561 0.033
H9 -1.369 2.057 1.463
H10 0.397 0.561 1.410
H11 0.099 1.758 -1.386
H12 1.513 1.963 -0.326
H13 1.177 -0.399 -2.061
H14 1.963 -0.506 -0.471
H15 -1.049 -0.594 -0.989
H16 -0.241 -2.783 -0.224
H17 -1.205 -1.987 1.034

Bonds of each atom but hydrogen, with their lengths:
N1: C2 1.445, H8 1.012, H9 1.011
C2: N1 1.445, C3 1.550, C5 1.536, H10 1.091
C3: C2 1.550, C4 1.545, H11 1.091, H12 1.089
C4: C3 1.545, C5 1.543, H13 1.087, H14 1.088
C5: C2 1.536, C4 1.543, C6 1.508, H15 1.095
C6: C5 1.508, Cl7 1.792, H16 1.086, H17 1.087
Cl7: C6 1.792

SMILES: N[C@@H]1CC[C@H]1CCl

atom x y z
C1 2.591 0.159 3.231
S2 1.717 -0.452 1.829
O3 1.212 -1.759 2.138
O4 2.548 -0.272 0.671
C5 0.291 0.617 1.684
C6 0.631 2.025 1.220
O7 1.391 2.684 1.915
C8 -0.010 2.639 0.065
C9 -0.727 2.075 -0.933
O10 -1.379 2.933 -1.762
C11 -0.878 0.651 -1.262
C12 -2.152 0.101 -1.445
C13 -2.304 -1.245 -1.737
C14 -1.184 -2.075 -1.862
N15 -1.331 -3.412 -2.190
C16 0.089 -1.518 -1.706
C17 0.239 -0.173 -1.415
H18 1.970 0.027 4.113
H19 3.488 -0.452 3.300
H20 2.828 1.204 3.062
H21 -0.144 0.683 2.681
H22 -0.390 0.072 1.036
H23 0.088 3.716 0.045
H24 -1.673 2.441 -2.534
H25 -3.028 0.723 -1.322
H26 -3.295 -1.662 -1.858
H27 -2.222 -3.817 -1.963
H28 -0.562 -4.005 -1.925
H29 0.966 -2.144 -1.802
H30 1.230 0.234 -1.278

Bonds of each atom but hydrogen, with their lengths:
C1: S2 1.761, H18 1.087, H19 1.088, H20 1.085
S2: C1 1.761, O3 1.435, O4 1.437, C5 1.788
O3: S2 1.435
O4: S2 1.437
C5: S2 1.788, C6 1.521, H21 1.090, H22 1.087
C6: C5 1.521, O7 1.223, C8 1.457
O7: C6 1.223
C8: C6 1.457, C9 1.352, H23 1.082
C9: C8 1.352, O10 1.360, C11 1.469
O10: C9 1.360, H24 0.962
C11: C9 1.469, C12 1.400, C17 1.396
C12: C11 1.400, C13 1.386, H25 1.081
C13: C12 1.386, C14 1.400, H26 1.082
C14: C13 1.400, N15 1.384, C16 1.398
N15: C14 1.384, H27 1.005, H28 1.007
C16: C14 1.398, C17 1.384, H29 1.082
C17: C11 1.396, C16 1.384, H30 1.080

Double bonds: S2=O3, S2=O4, C6=O7, C8=C9
Aromatic bonds: C11:C12, C11:C17, C12:C13, C13:C14, C14:C16, C16:C17

SMILES: CS(=O)(=O)CC(=O)/C=C(/O)c1ccc(N)cc1

atom x y z
C1 0.734 -0.926 1.158
C2 0.327 0.330 0.395
C3 -0.163 1.393 1.378
C4 1.508 0.864 -0.412
C5 -0.807 0.064 -0.570
O6 -1.938 -0.666 -0.092
C7 -1.137 -1.263 -1.109
C8 -1.755 -1.376 -2.415
N9 -2.230 -1.470 -3.465
H10 1.457 -0.664 1.931
H11 1.207 -1.658 0.503
H12 -0.127 -1.388 1.642
H13 0.632 1.656 2.075
H14 -0.467 2.300 0.853
H15 -1.015 1.025 1.949
H16 1.859 0.125 -1.132
H17 2.335 1.107 0.255
H18 1.237 1.769 -0.956
H19 -1.083 0.912 -1.191
H20 -0.571 -2.130 -0.799

Bonds of each atom but hydrogen, with their lengths:
C1: C2 1.525, H10 1.090, H11 1.090, H12 1.090
C2: C1 1.525, C3 1.529, C4 1.527, C5 1.513
C3: C2 1.529, H13 1.089, H14 1.091, H15 1.090
C4: C2 1.527, H16 1.090, H17 1.090, H18 1.090
C5: C2 1.513, O6 1.428, C7 1.470, H19 1.087
O6: C5 1.428, C7 1.426
C7: C5 1.470, O6 1.426, C8 1.449, H20 1.081
C8: C7 1.449, N9 1.156
N9: C8 1.156

Triple bond: C8#N9

SMILES: CC(C)(C)[C@@H]1O[C@H]1C#N

atom x y z
C1 -0.659 -2.437 -1.496
C2 -0.408 -1.184 -1.099
C3 -0.664 -0.806 0.330
O4 0.581 -0.799 1.031
C5 0.526 -0.452 2.331
C6 -0.547 -0.102 3.058
B7 -0.363 0.263 4.548
O8 0.885 0.235 5.099
O9 -1.402 0.622 5.369
C10 0.108 -0.140 -2.012
C11 -0.181 -0.178 -3.380
C12 0.297 0.796 -4.245
C13 1.066 1.821 -3.725
F14 1.526 2.772 -4.553
C15 1.364 1.905 -2.379
C16 0.879 0.920 -1.526
H17 -1.058 -3.165 -0.803
H18 -0.456 -2.770 -2.504
H19 -1.333 -1.531 0.800
H20 -1.116 0.187 0.399
H21 1.513 -0.484 2.772
H22 -1.526 -0.078 2.594
H23 0.864 0.480 6.026
H24 -2.250 0.626 4.927
H25 -0.808 -0.966 -3.773
H26 0.070 0.777 -5.301
H27 1.968 2.721 -2.013
H28 1.124 0.965 -0.476

Bonds of each atom but hydrogen, with their lengths:
C1: C2 1.338, H17 1.081, H18 1.081
C2: C1 1.338, C3 1.500, C10 1.480
C3: C2 1.500, O4 1.429, H19 1.093, H20 1.093
O4: C3 1.429, C5 1.347
C5: O4 1.347, C6 1.343, H21 1.082
C6: C5 1.343, B7 1.545, H22 1.084
B7: C6 1.545, O8 1.365, O9 1.372
O8: B7 1.365, H23 0.959
O9: B7 1.372, H24 0.956
C10: C2 1.480, C11 1.399, C16 1.398
C11: C10 1.399, C12 1.388, H25 1.081
C12: C11 1.388, C13 1.383, H26 1.080
C13: C12 1.383, F14 1.342, C15 1.381
F14: C13 1.342
C15: C13 1.381, C16 1.390, H27 1.079
C16: C10 1.398, C15 1.390, H28 1.079

Double bonds: C1=C2, C5=C6
Aromatic bonds: C10:C11, C10:C16, C11:C12, C12:C13, C13:C15, C15:C16

SMILES: C=C(CO/C=C/B(O)O)c1ccc(F)cc1

atom x y z
C1 0.865 -2.881 -3.971
O2 -0.274 -2.670 -3.161
C3 -0.075 -2.031 -1.977
C4 1.154 -1.565 -1.529
C5 1.234 -0.923 -0.291
C6 0.117 -0.737 0.512
C7 0.201 -0.019 1.830
C8 -0.520 1.335 1.846
C9 -0.471 1.942 3.242
C10 0.078 2.281 0.815
C11 -0.754 3.495 0.519
O12 -1.867 3.691 0.946
C13 -1.110 -1.219 0.040
C14 -1.212 -1.855 -1.183
H15 1.600 -3.506 -3.461
H16 1.330 -1.935 -4.255
H17 0.510 -3.390 -4.860
H18 2.049 -1.691 -2.118
H19 2.197 -0.565 0.049
H20 1.251 0.134 2.095
H21 -0.233 -0.642 2.617
H22 -1.566 1.172 1.575
H23 -0.915 1.265 3.973
H24 0.564 2.122 3.543
H25 -1.012 2.885 3.280
H26 1.073 2.624 1.124
H27 0.230 1.775 -0.145
H28 -0.285 4.233 -0.158
H29 -2.000 -1.095 0.644
H30 -2.159 -2.229 -1.545

Bonds of each atom but hydrogen, with their lengths:
C1: O2 1.413, H15 1.091, H16 1.092, H17 1.084
O2: C1 1.413, C3 1.360
C3: O2 1.360, C4 1.389, C14 1.398
C4: C3 1.389, C5 1.397, H18 1.079
C5: C4 1.397, C6 1.388, H19 1.082
C6: C5 1.388, C7 1.503, C13 1.400
C7: C6 1.503, C8 1.534, H20 1.094, H21 1.094
C8: C7 1.534, C9 1.523, C10 1.522, H22 1.093
C9: C8 1.523, H23 1.091, H24 1.093, H25 1.088
C10: C8 1.522, C11 1.501, H26 1.097, H27 1.096
C11: C10 1.501, O12 1.208, H28 1.106
O12: C11 1.208
C13: C6 1.400, C14 1.382, H29 1.083
C14: C3 1.398, C13 1.382, H30 1.081

Double bond: C11=O12
Aromatic bonds: C3:C4, C3:C14, C4:C5, C5:C6, C6:C13, C13:C14

SMILES: COc1ccc(C[C@@H](C)CC=O)cc1